Calculated positions (Å) and forces (eV/Å, ±0.009), distorted molecules. Atoms in the order of the SMILES, hydrogens last

COc1ccc([C@H]2CC[C@@H]2c2cccs2)cc1

Energy above the relaxed shape: 5.612 eV

33
positions, forces
C 4.911 1.152 1.329 3.106 0.615 1.906
O 3.829 0.889 2.163 -0.928 -0.721 -0.977
C 2.724 0.375 1.513 -1.005 -0.944 1.690
C 2.616 0.012 0.218 0.076 -0.174 -3.330
C 1.380 -0.558 -0.425 3.223 2.950 13.720
C 0.381 -0.794 0.520 1.875 0.607 -1.714
C -0.756 -1.318 -0.192 -4.212 -0.529 3.822
C -1.603 -2.328 0.678 -0.824 -5.456 -6.675
C -2.881 -1.704 0.045 -5.482 -6.217 1.265
C -2.136 -0.582 -0.037 3.095 10.940 -0.783
C -2.409 0.498 -1.134 -0.038 0.316 -1.994
C -2.194 1.918 -1.303 0.038 -5.788 5.164
C -2.428 2.343 -2.522 0.311 7.057 -3.026
C -2.740 1.472 -3.434 -1.138 -2.899 -4.606
S -2.866 -0.170 -2.855 0.730 1.888 2.195
C 0.525 -0.504 1.991 -4.762 -2.797 -4.968
C 1.626 0.036 2.387 3.304 2.081 1.547
H 5.739 1.523 2.041 -1.344 -0.281 -1.185
H 4.741 1.859 0.572 -0.723 1.517 -0.699
H 5.404 0.371 0.765 -0.500 -1.215 0.325
H 3.485 0.202 -0.442 -0.632 -0.136 0.377
H 1.342 -0.656 -1.337 -0.625 -1.289 -9.013
H -0.794 -1.613 -1.224 1.127 -0.269 -0.307
H -1.551 -3.457 0.176 0.379 2.374 1.838
H -1.541 -2.397 1.687 0.355 0.296 2.853
H -3.805 -1.699 0.710 1.017 0.180 -0.813
H -3.286 -2.227 -0.955 1.465 1.190 1.949
H -2.129 0.143 0.976 0.049 -2.219 -2.177
H -1.899 2.446 -0.438 0.229 0.824 0.559
H -2.359 3.483 -2.820 -0.045 -2.412 0.678
H -2.865 1.674 -4.545 -0.019 -0.334 1.747
H -0.383 -0.791 2.571 1.240 0.523 -0.035
H 1.663 0.258 3.427 0.656 0.322 0.669

c1ccc2ccccc2c1

Energy above the relaxed shape: 0.358 eV

18
positions, forces
C 2.122 -1.286 -0.640 -2.299 2.857 1.062
C 2.503 -0.035 0.041 1.652 -3.246 -1.722
C 1.601 0.833 0.480 -1.422 0.373 0.619
C 0.207 0.579 0.363 -0.198 -0.773 -1.177
C -0.755 1.509 0.810 0.448 -0.518 0.320
C -2.081 1.271 0.701 -0.890 -1.556 -1.662
C -2.524 0.095 -0.027 0.783 0.753 1.089
C -1.617 -0.824 -0.489 -0.112 -0.364 -0.291
C -0.222 -0.609 -0.336 0.522 0.683 0.401
C 0.776 -1.503 -0.848 -0.472 -0.852 0.296
H 2.808 -1.956 -1.024 1.470 -1.085 -0.492
H 3.576 0.097 0.142 -0.196 0.357 0.179
H 1.910 1.702 1.002 0.223 0.774 0.316
H -0.403 2.376 1.304 0.284 0.814 0.411
H -2.821 1.969 1.020 -0.255 0.377 0.320
H -3.571 -0.097 -0.128 -0.437 0.001 -0.093
H -1.987 -1.737 -0.985 0.354 0.539 0.203
H 0.390 -2.441 -1.313 0.547 0.866 0.219

N#CNC(=S)Nc1ccc(C(F)(F)F)cc1

Energy above the relaxed shape: 0.363 eV

22
positions, forces
N -3.357 -2.077 -3.026 -0.599 -1.300 0.299
C -2.878 -1.044 -3.175 0.599 1.536 -0.618
N -2.277 0.148 -3.322 -0.769 0.112 -1.423
C -1.344 0.630 -2.441 0.333 0.934 0.142
S -0.688 2.121 -2.792 -0.031 -0.561 0.278
N -1.138 -0.201 -1.404 0.793 2.172 -0.211
C -0.261 -0.005 -0.330 0.335 -0.657 1.176
C 0.160 -1.190 0.278 0.487 0.200 0.395
C 0.995 -1.113 1.398 -0.412 -2.408 -0.775
C 1.395 0.081 1.882 1.583 0.372 2.073
C 2.273 0.118 3.149 1.179 -0.223 -3.019
F 1.584 0.093 4.221 -1.428 0.298 2.233
F 3.122 -0.940 3.228 -0.199 0.450 -0.333
F 3.022 1.238 3.116 0.003 -0.264 0.389
C 0.992 1.261 1.317 -0.381 1.233 0.130
C 0.125 1.224 0.249 -0.628 0.044 -1.499
H -2.425 0.742 -4.160 0.044 -0.824 0.960
H -1.594 -1.067 -1.437 -0.587 -1.345 0.088
H -0.118 -2.166 -0.113 -0.010 0.253 0.005
H 1.366 -2.052 1.840 -0.285 0.640 -0.172
H 1.292 2.229 1.746 -0.146 -0.641 -0.339
H -0.229 2.127 -0.230 0.118 -0.024 0.222

C#CC[C@H](O)CS

Energy above the relaxed shape: 0.277 eV

15
positions, forces
C 2.111 -1.344 -1.543 0.029 -0.047 -0.055
C 1.423 -0.383 -1.311 0.640 -0.821 0.340
C 0.603 0.716 -0.917 -1.959 1.791 -3.868
C -0.619 0.377 -0.124 -0.132 -0.395 0.890
O -1.410 1.541 -0.012 0.205 0.008 -0.159
C -0.161 -0.116 1.238 -0.258 -0.082 0.280
S -1.550 -0.459 2.352 -0.015 -0.028 0.069
H 2.726 -2.182 -1.757 -0.004 -0.002 -0.061
H 1.137 1.541 -0.509 0.578 0.446 0.707
H 0.173 1.186 -1.932 0.855 -0.863 1.925
H -1.183 -0.423 -0.618 0.090 0.037 -0.058
H -2.079 1.360 0.657 0.000 -0.037 0.028
H 0.414 0.669 1.733 -0.029 -0.013 -0.024
H 0.467 -0.998 1.144 -0.002 0.000 -0.015
H -2.011 -1.529 1.693 -0.001 0.005 -0.001